Bond dissociation enthalpy by substituent (computed, gas phase, 298.15 K, ±0.02 eV):

substituent	molecule	product	bond dissociation enthalpy (eV)
dimethylphosphino	C#Cc1cccc(P(C)C)c1	C#Cc1[c]ccc(P(C)C)c1 + [H]	4.943
carbamoyl	C#Cc1cccc(C(N)=O)c1	C#Cc1[c]ccc(C(N)=O)c1 + [H]	4.953
H	ethynylbenzene (C#Cc1ccccc1)	C#Cc1[c]cccc1 + [H]	4.941
methoxycarbonyl	C#Cc1cccc(C(=O)OC)c1	C#Cc1[c]ccc(C(=O)OC)c1 + [H]	4.948
amino	C#Cc1cccc(N)c1	C#Cc1[c]ccc(N)c1 + [H]	4.984
ethynyl	C#Cc1cccc(C#C)c1	C#Cc1[c]ccc(C#C)c1 + [H]	4.956
fluoro	C#Cc1cccc(F)c1	C#Cc1[c]ccc(F)c1 + [H]	4.984
chloromethyl	C#Cc1cccc(CCl)c1	C#Cc1[c]ccc(CCl)c1 + [H]	4.955
carboxymethyl	C#Cc1cccc(CC(=O)O)c1	C#Cc1[c]ccc(CC(=O)O)c1 + [H]	4.955
vinyl	C#Cc1cccc(C=C)c1	C#Cc1[c]ccc(C=C)c1 + [H]	4.956
isopropenyl	C#Cc1cccc(C(=C)C)c1	C#Cc1[c]ccc(C(=C)C)c1 + [H]	4.955
chloro	C#Cc1cccc(Cl)c1	C#Cc1[c]ccc(Cl)c1 + [H]	4.974
methylsulfonyl	C#Cc1cccc(S(C)(=O)=O)c1	C#Cc1[c]ccc(S(C)(=O)=O)c1 + [H]	4.957
2-hydroxyethyl	C#Cc1cccc(CCO)c1	C#Cc1[c]ccc(CCO)c1 + [H]	4.955